A molecule relaxed and distorted: computed positions (bohr); atoms in the order of the SMILES, hydrogens last

CC(=O)O[C@@](N)(O)CS(C)(=O)=O:

0.3119 hartree higher:
C1: at (-4.765, 1.142, -3.503)
C2: at (-1.679, 0.570, -3.164)
O3: at (-0.330, 2.251, -4.217)
O4: at (-1.027, -1.352, -2.000)
C5: at (1.306, -1.888, -1.531)
N6: at (1.273, -4.395, -0.341)
O7: at (2.924, -1.705, -3.604)
C8: at (2.232, -0.307, 0.482)
S9: at (-0.002, 0.697, 2.947)
C10: at (2.030, 1.983, 5.401)
O11: at (-2.093, 2.228, 1.954)
O12: at (-0.896, -1.737, 3.951)
H13: at (-4.928, 3.004, -4.863)
H14: at (-5.089, 1.562, -1.888)
H15: at (-5.611, -0.409, -4.182)
H16: at (0.235, -4.521, 0.896)
H17: at (1.029, -5.598, -1.869)
H18: at (2.404, -0.093, -4.096)
H19: at (2.534, 1.838, -0.326)
H20: at (3.927, -0.486, 1.429)
H21: at (3.048, 0.918, 5.815)
H22: at (0.306, 2.588, 7.170)
H23: at (2.306, 4.071, 4.653)

Relaxed:
C1: at (-4.514, 1.274, -3.566)
C2: at (-1.738, 0.840, -3.321)
O3: at (-0.109, 2.269, -4.067)
O4: at (-1.239, -1.348, -2.139)
C5: at (1.394, -1.881, -1.406)
N6: at (1.537, -4.357, -0.451)
O7: at (2.947, -1.738, -3.488)
C8: at (2.176, 0.048, 0.616)
S9: at (-0.095, 0.449, 3.076)
C10: at (1.658, 2.064, 5.406)
O11: at (-2.046, 2.116, 2.205)
O12: at (-0.757, -1.992, 4.062)
H13: at (-4.858, 2.825, -4.859)
H14: at (-5.234, 1.739, -1.694)
H15: at (-5.448, -0.439, -4.206)
H16: at (0.401, -4.568, 1.072)
H17: at (1.067, -5.603, -1.820)
H18: at (2.610, -0.110, -4.257)
H19: at (2.442, 1.898, -0.238)
H20: at (3.925, -0.619, 1.465)
H21: at (3.173, 0.854, 6.080)
H22: at (0.326, 2.464, 6.919)
H23: at (2.379, 3.816, 4.614)